Calculated reaction enthalpies from bond strengths (isolated molecules, 298.15 K, bond dissociation enthalpies in kcal/mol, machine-learned potential, ±0.4 kcal/mol)

O=C(O)COO + [H][H] → OO + CC(=O)O; broken O-C in O=C(O)COO 65.4, H-H in [H][H] 104.1; formed O-H in OO 86.9, C-H in CC(=O)O 98.6; ΔH 169.5 - 185.5 = -16.0 kcal/mol

O=CCOO + [H][H] → CC=O + OO; broken C-O in O=CCOO 62.1, H-H in [H][H] 104.1; formed C-H in CC=O 95.3, O-H in OO 86.9; ΔH 166.2 - 182.2 = -16.0 kcal/mol

OOCCc1ccccc1 + ClCl → OOCCc1ccccc1Cl + Cl; broken C-H in OOCCc1ccccc1 112.6, Cl-Cl in ClCl 57.8; formed C-Cl in OOCCc1ccccc1Cl 98.0, H-Cl in Cl 103.0; ΔH 170.4 - 201.0 = -30.6 kcal/mol

OOCF + [H][H] → CF + OO; broken C-O in OOCF 78.3, H-H in [H][H] 104.1; formed C-H in CF 101.0, O-H in OO 86.9; ΔH 182.4 - 187.9 = -5.5 kcal/mol